Bond lengths and angles of CO[C@@H]1CCC[C@@H](N(C)C)N1, computed (isolated molecules, atoms numbered as in the SMILES, hydrogens last)

{"bond": "C1-O2", "length_angstrom": 1.407}
{"bond": "O2-C3", "length_angstrom": 1.429}
{"bond": "C3-C4", "length_angstrom": 1.517}
{"bond": "C4-C5", "length_angstrom": 1.525}
{"bond": "C5-C6", "length_angstrom": 1.526}
{"bond": "C6-C7", "length_angstrom": 1.527}
{"bond": "C7-N8", "length_angstrom": 1.456}
{"bond": "N8-C9", "length_angstrom": 1.449}
{"bond": "N8-C10", "length_angstrom": 1.454}
{"bond": "C7-N11", "length_angstrom": 1.458}
{"bond": "N11-C3", "length_angstrom": 1.439}

{"angle": "C1-O2-C3", "value_degrees": 113.0}
{"angle": "O2-C3-C4", "value_degrees": 105.9}
{"angle": "O2-C3-N11", "value_degrees": 114.6}
{"angle": "C4-C3-N11", "value_degrees": 109.8}
{"angle": "C3-C4-C5", "value_degrees": 110.5}
{"angle": "C4-C5-C6", "value_degrees": 110.3}
{"angle": "C5-C6-C7", "value_degrees": 110.0}
{"angle": "C6-C7-N8", "value_degrees": 116.8}
{"angle": "C6-C7-N11", "value_degrees": 108.1}
{"angle": "N8-C7-N11", "value_degrees": 107.3}
{"angle": "C7-N8-C9", "value_degrees": 112.4}
{"angle": "C7-N8-C10", "value_degrees": 114.1}
{"angle": "C9-N8-C10", "value_degrees": 110.8}
{"angle": "C7-N11-C3", "value_degrees": 114.3}